**Enthalpies of homolysis (computed, isolated molecules, 298.15 K, some bonds left out, from a machine-learned potential, ±0.5 kcal/mol)**

COC(=O)CNCN:

bond: radicals formed, enthalpy of homolysis (kcal/mol)
C-O: methoxy radical (C[O]) + NCNC[C]=O, 99.6
C-C: CO[C]=O + [CH2]NCN, 86.5
C-N: [CH2]C(=O)OC + [NH]CN, 78.7
C-N: COC(=O)C[NH] + [CH2]N, 78.9
C-N: [CH2]NCC(=O)OC + amino radical ([NH2]), 81.5
C-H: [CH2]OC(=O)CNCN + hydrogen atom ([H]), 99.4
C-H: COC(=O)[CH]NCN + hydrogen atom ([H]), 79.5
N-H: COC(=O)C[N]CN + hydrogen atom ([H]), 97.2
C-H: COC(=O)CN[CH]N + hydrogen atom ([H]), 91.6
N-H: COC(=O)CNC[NH] + hydrogen atom ([H]), 100.6

COCNCC(C)=O:

C-O: methyl radical ([CH3]) + CC(=O)CNC[O], 83.3
C-O: methoxy radical (C[O]) + [CH2]NCC(C)=O, 82.4
C-N: [CH2]OC + CC(=O)C[NH], 84.2
C-N: COC[NH] + [CH2]C(C)=O, 79.1
C-C: [CH2]NCOC + acetyl radical (C[C]=O), 77.9
C-C: COCNC[C]=O + methyl radical ([CH3]), 84.3
C-H: [CH2]OCNCC(C)=O + hydrogen atom ([H]), 96.4
C-H: CO[CH]NCC(C)=O + hydrogen atom ([H]), 93.5
N-H: COC[N]CC(C)=O + hydrogen atom ([H]), 98.9
C-H: COCN[CH]C(C)=O + hydrogen atom ([H]), 77.9
C-H: [CH2]C(=O)CNCOC + hydrogen atom ([H]), 96.4

COCNCC(C)C:

C-O: methyl radical ([CH3]) + CC(C)CNC[O], 83.1
C-O: methoxy radical (C[O]) + [CH2]NCC(C)C, 82.3
C-N: [CH2]OC + CC(C)C[NH], 83.6
C-N: COC[NH] + [CH2]C(C)C, 84.6
C-C: [CH2]NCOC + isopropyl radical (C[CH]C), 82.0
C-C: C[CH]CNCOC + methyl radical ([CH3]), 88.5
C-H: [CH2]OCNCC(C)C + hydrogen atom ([H]), 95.8
C-H: CO[CH]NCC(C)C + hydrogen atom ([H]), 94.5
N-H: COC[N]CC(C)C + hydrogen atom ([H]), 95.8
C-H: COCN[CH]C(C)C + hydrogen atom ([H]), 92.9
C-H: COCNC[C](C)C + hydrogen atom ([H]), 97.0
C-H: [CH2]C(C)CNCOC + hydrogen atom ([H]), 101.5

COCNCC=O:

C-O: methyl radical ([CH3]) + [O]CNCC=O, 83.9
C-O: methoxy radical (C[O]) + [CH2]NCC=O, 83.1
C-N: [CH2]OC + [NH]CC=O, 85.0
C-N: COC[NH] + [CH2]C=O, 78.0
C-C: [CH2]NCOC + formyl radical ([CH]=O), 78.0
C-H: [CH2]OCNCC=O + hydrogen atom ([H]), 96.3
C-H: CO[CH]NCC=O + hydrogen atom ([H]), 94.2
N-H: COC[N]CC=O + hydrogen atom ([H]), 98.5
C-H: COCN[CH]C=O + hydrogen atom ([H]), 75.4
C-H: COCNC[C]=O + hydrogen atom ([H]), 89.2

COCNCN:

C-O: methyl radical ([CH3]) + NCNC[O], 83.5
C-O: methoxy radical (C[O]) + [CH2]NCN, 83.3
C-N: [CH2]OC + [NH]CN, 84.0
C-N: COC[NH] + [CH2]N, 80.4
C-N: [CH2]NCOC + amino radical ([NH2]), 83.0
C-H: [CH2]OCNCN + hydrogen atom ([H]), 95.8
C-H: CO[CH]NCN + hydrogen atom ([H]), 95.1
N-H: COC[N]CN + hydrogen atom ([H]), 97.1
C-H: COCN[CH]N + hydrogen atom ([H]), 91.7
N-H: COCNC[NH] + hydrogen atom ([H]), 100.9

COCNCN(C)C:

C-O: methyl radical ([CH3]) + CN(C)CNC[O], 82.5
C-O: methoxy radical (C[O]) + [CH2]NCN(C)C, 82.7
C-N: [CH2]OC + CN(C)C[NH], 84.4
C-N: COC[NH] + [CH2]N(C)C, 78.7
C-N: [CH2]NCOC + C[N]C, 76.0
C-N: C[N]CNCOC + methyl radical ([CH3]), 79.8
C-H: [CH2]OCNCN(C)C + hydrogen atom ([H]), 95.7
C-H: CO[CH]NCN(C)C + hydrogen atom ([H]), 94.7
N-H: COC[N]CN(C)C + hydrogen atom ([H]), 97.0
C-H: COCN[CH]N(C)C + hydrogen atom ([H]), 91.6
C-H: [CH2]N(C)CNCOC + hydrogen atom ([H]), 92.5